**Calculated bond dissociation enthalpy by substituent (isolated molecules, 298.15 K, machine-learned potential, ±3 kJ/mol)**

substituent	molecule	product	bond dissociation enthalpy (kJ/mol)
formyl	O=Cc1cccc2cc(-c3ccccc3)[nH]c12	O=Cc1cc[c]c2cc(-c3ccccc3)[nH]c12 + [H]	472.6
acetyl	CC(=O)c1cccc2cc(-c3ccccc3)[nH]c12	CC(=O)c1cc[c]c2cc(-c3ccccc3)[nH]c12 + [H]	472.6
carboxy	O=C(O)c1cccc2cc(-c3ccccc3)[nH]c12	O=C(O)c1cc[c]c2cc(-c3ccccc3)[nH]c12 + [H]	472.8
H	c1ccc(-c2cc3ccccc3[nH]2)cc1	[c]1cccc2[nH]c(-c3ccccc3)cc12 + [H]	473.1
carbamoyl	NC(=O)c1cccc2cc(-c3ccccc3)[nH]c12	NC(=O)c1cc[c]c2cc(-c3ccccc3)[nH]c12 + [H]	473.1
aminomethyl	NCc1cccc2cc(-c3ccccc3)[nH]c12	NCc1cc[c]c2cc(-c3ccccc3)[nH]c12 + [H]	473.2
hydroxymethyl	OCc1cccc2cc(-c3ccccc3)[nH]c12	OCc1cc[c]c2cc(-c3ccccc3)[nH]c12 + [H]	473.6
methylthio	CSc1cccc2cc(-c3ccccc3)[nH]c12	CSc1cc[c]c2cc(-c3ccccc3)[nH]c12 + [H]	473.6
cyclopropyl	c1ccc(-c2cc3cccc(C4CC4)c3[nH]2)cc1	[c]1ccc(C2CC2)c2[nH]c(-c3ccccc3)cc12 + [H]	473.7
mercapto	Sc1cccc2cc(-c3ccccc3)[nH]c12	Sc1cc[c]c2cc(-c3ccccc3)[nH]c12 + [H]	473.9
ethyl	CCc1cccc2cc(-c3ccccc3)[nH]c12	CCc1cc[c]c2cc(-c3ccccc3)[nH]c12 + [H]	474.0
ethynyl	C#Cc1cccc2cc(-c3ccccc3)[nH]c12	C#Cc1cc[c]c2cc(-c3ccccc3)[nH]c12 + [H]	474.0
isopropyl	CC(C)c1cccc2cc(-c3ccccc3)[nH]c12	CC(C)c1cc[c]c2cc(-c3ccccc3)[nH]c12 + [H]	474.1
vinyl	C=Cc1cccc2cc(-c3ccccc3)[nH]c12	C=Cc1cc[c]c2cc(-c3ccccc3)[nH]c12 + [H]	474.2
methyl	Cc1cccc2cc(-c3ccccc3)[nH]c12	Cc1cc[c]c2cc(-c3ccccc3)[nH]c12 + [H]	474.2
cyano	N#Cc1cccc2cc(-c3ccccc3)[nH]c12	N#Cc1cc[c]c2cc(-c3ccccc3)[nH]c12 + [H]	474.4
amino	Nc1cccc2cc(-c3ccccc3)[nH]c12	Nc1cc[c]c2cc(-c3ccccc3)[nH]c12 + [H]	474.7
nitro	O=[N+]([O-])c1cccc2cc(-c3ccccc3)[nH]c12	O=[N+]([O-])c1cc[c]c2cc(-c3ccccc3)[nH]c12 + [H]	474.9
bromo	Brc1cccc2cc(-c3ccccc3)[nH]c12	Brc1cc[c]c2cc(-c3ccccc3)[nH]c12 + [H]	475.5
dimethylamino	CN(C)c1cccc2cc(-c3ccccc3)[nH]c12	CN(C)c1cc[c]c2cc(-c3ccccc3)[nH]c12 + [H]	475.5
chloro	Clc1cccc2cc(-c3ccccc3)[nH]c12	Clc1cc[c]c2cc(-c3ccccc3)[nH]c12 + [H]	475.8
methoxy	COc1cccc2cc(-c3ccccc3)[nH]c12	COc1cc[c]c2cc(-c3ccccc3)[nH]c12 + [H]	476.8
fluoro	Fc1cccc2cc(-c3ccccc3)[nH]c12	Fc1cc[c]c2cc(-c3ccccc3)[nH]c12 + [H]	477.1
hydroxy	Oc1cccc2cc(-c3ccccc3)[nH]c12	Oc1cc[c]c2cc(-c3ccccc3)[nH]c12 + [H]	477.2